## Vibrations (calculated, gas phase, harmonic)

### N[C@@H](F)C(=O)NCCl, C3H6ClFN2O

Frequencies (harmonic, cm-1): 45, 69, 72, 211, 255, 320, 350, 378, 501, 532, 586, 623, 664, 718, 784, 868, 1008, 1046, 1118, 1162, 1247, 1250, 1284, 1348, 1370, 1439, 1484, 1564, 1674, 1776, 3058, 3126, 3202, 3560, 3631, 3667
Zero-point energy: 2.851 eV
Entropy at 298.15 K (vibrations below 60 cm^-1 counted as 60): 392.0 J/(mol K)
Rotational constants (GHz): 3.249, 0.870, 0.801

### N[C@@H](F)C(=O)NCO, C3H7FN2O2

Frequencies (harmonic, cm-1): 43, 86, 120, 212, 258, 311, 376, 415, 492, 521, 557, 571, 667, 744, 802, 854, 957, 1044, 1088, 1095, 1149, 1250, 1266, 1311, 1346, 1414, 1442, 1446, 1509, 1553, 1674, 1761, 3074, 3141, 3152, 3546, 3638, 3645, 3797
Zero-point energy: 3.244 eV
Entropy at 298.15 K (vibrations below 60 cm^-1 counted as 60): 380.7 J/(mol K)
Rotational constants (GHz): 4.038, 1.223, 1.093

### N[C@@H](F)C(=O)NCS, C3H7FN2OS

Frequencies (harmonic, cm-1): 39, 70, 90, 209, 243, 294, 334, 374, 405, 458, 525, 577, 640, 694, 744, 778, 794, 886, 957, 1073, 1081, 1158, 1249, 1265, 1308, 1335, 1348, 1443, 1467, 1554, 1674, 1767, 2705, 3104, 3139, 3169, 3545, 3630, 3644
Zero-point energy: 3.085 eV
Entropy at 298.15 K (vibrations below 60 cm^-1 counted as 60): 396.0 J/(mol K)
Rotational constants (GHz): 3.642, 0.862, 0.797

### N[C@@H](F)C(=O)NC[N+](=O)[O-], C3H6FN3O3

Frequencies (harmonic, cm-1): 47, 50, 58, 74, 215, 290, 326, 356, 372, 459, 491, 547, 565, 600, 671, 722, 786, 848, 880, 895, 1056, 1102, 1135, 1184, 1233, 1247, 1304, 1358, 1373, 1409, 1440, 1468, 1544, 1632, 1676, 1806, 3081, 3125, 3197, 3518, 3609, 3617
Zero-point energy: 3.184 eV
Entropy at 298.15 K (vibrations below 60 cm^-1 counted as 60): 417.7 J/(mol K)
Rotational constants (GHz): 2.813, 0.739, 0.699

### NC(N)C(=O)NCB(O)O, C3H10BN3O3

Frequencies (harmonic, cm-1): 21, 48, 73, 152, 178, 215, 274, 280, 304, 331, 351, 399, 443, 513, 515, 602, 644, 713, 772, 789, 845, 862, 894, 919, 958, 1014, 1040, 1077, 1141, 1158, 1176, 1256, 1281, 1297, 1317, 1409, 1422, 1440, 1462, 1471, 1581, 1655, 1662, 1715, 3023, 3059, 3121, 3478, 3493, 3567, 3570, 3581, 3648, 3849
Zero-point energy: 4.467 eV
Entropy at 298.15 K (vibrations below 60 cm^-1 counted as 60): 433.8 J/(mol K)
Rotational constants (GHz): 3.119, 0.641, 0.593